Reaction enthalpies from bond strengths, computed (isolated molecules, 298.15 K, bond dissociation enthalpies in kJ/mol, ±2 kJ/mol)

CP(C)CC(N)=S + ClCl → Cl + CP(C)C(Cl)C(N)=S: ΔH -115.8 kJ/mol
  broken: H-C in CP(C)CC(N)=S 369.9, Cl-Cl in ClCl 242.0
  formed: H-Cl in Cl 431.1, C-Cl in CP(C)C(Cl)C(N)=S 296.6

CS(=O)(=O)CC(F)=S + C → CF + CS(=O)(=O)CC=S: ΔH 50.1 kJ/mol
  broken: F-C in CS(=O)(=O)CC(F)=S 460.3, C-H in C 438.0
  formed: F-C in CF 461.5, C-H in CS(=O)(=O)CC=S 386.7